**Geometry and vibrations (computed, isolated molecules, Å, at the energy minimum)**

CO[C@H]1C[C@@H](N(C)C)OC[C@@H]1[C@H](O)c1cc(Br)c2[nH]nnc2n1, C14H20BrN5O3

Frequencies (harmonic, cm-1): 22, 28, 41, 59, 75, 78, 122, 135, 136, 140, 156, 169, 182, 207, 225, 241, 242, 256, 263, 279, 301, 328, 354, 368, 378, 418, 437, 456, 464, 490, 497, 531, 542, 552, 579, 624, 634, 642, 659, 703, 762, 802, 815, 857, 867, 873, 901, 932, 956, 980, 1002, 1012, 1031, 1045, 1059, 1072, 1094, 1100, 1115, 1118, 1123, 1135, 1160, 1175, 1183, 1192, 1195, 1217, 1225, 1233, 1246, 1269, 1282, 1293, 1306, 1312, 1328, 1341, 1345, 1363, 1378, 1380, 1395, 1401, 1418, 1420, 1431, 1435, 1444, 1465, 1477, 1482, 1491, 1492, 1507, 1508, 1508, 1513, 1520, 1524, 1528, 1613, 1661, 2967, 2976, 2998, 3001, 3017, 3028, 3048, 3055, 3060, 3083, 3084, 3094, 3118, 3121, 3129, 3137, 3140, 3196, 3667, 3716
Zero-point energy: 920.8 kJ/mol
Entropy at 298.15 K (vibrations below 60 cm^-1 counted as 60): 646.8 J/(mol K)
Rotational constants (GHz): 0.299, 0.118, 0.110

43
CO[C@H]1C[C@@H](N(C)C)OC[C@@H]1[C@H](O)c1cc(Br)c2[nH]nnc2n1 C14H20BrN5O3
C 0.865 2.500 -2.371
O 0.869 1.102 -2.153
C 0.704 0.691 -0.801
C 1.821 1.157 0.123
C 1.612 0.539 1.499
N 2.645 0.859 2.433
C 2.767 2.277 2.740
C 2.518 0.082 3.658
O 0.334 0.929 2.012
C -0.723 0.461 1.196
C -0.646 1.071 -0.200
C -1.853 0.702 -1.080
O -3.034 1.194 -0.491
C -1.965 -0.787 -1.335
C -1.145 -1.401 -2.319
C -1.240 -2.755 -2.533
Br -0.200 -3.662 -3.804
C -2.165 -3.445 -1.752
N -2.581 -4.724 -1.630
N -3.545 -4.814 -0.682
N -3.767 -3.643 -0.187
C -2.933 -2.750 -0.817
N -2.850 -1.432 -0.594
H 1.697 2.993 -1.867
H 0.973 2.641 -3.443
H -0.070 2.963 -2.048
H 0.759 -0.400 -0.862
H 2.790 0.852 -0.272
H 1.801 2.243 0.213
H 1.608 -0.556 1.394
H 3.610 2.409 3.417
H 1.870 2.686 3.217
H 2.978 2.847 1.839
H 1.636 0.360 4.245
H 3.407 0.235 4.269
H 2.451 -0.976 3.410
H -0.687 -0.635 1.135
H -1.650 0.747 1.686
H -0.693 2.155 -0.071
H -1.727 1.196 -2.045
H -3.493 0.428 -0.121
H -0.456 -0.790 -2.886
H -2.288 -5.548 -2.125

CO[C@H]1C[C@@H](N(C)Cc2ccccc2Cl)C[C@H](CO)S1, C15H22ClNO2S

Frequencies (harmonic, cm-1): 25, 39, 41, 54, 69, 94, 112, 130, 135, 159, 165, 176, 202, 221, 227, 272, 278, 301, 308, 335, 355, 363, 376, 391, 428, 449, 453, 467, 491, 522, 544, 572, 588, 642, 656, 686, 698, 741, 765, 846, 855, 887, 902, 920, 958, 966, 978, 985, 999, 1037, 1050, 1060, 1074, 1077, 1082, 1098, 1123, 1140, 1147, 1149, 1161, 1166, 1175, 1180, 1183, 1211, 1218, 1235, 1237, 1265, 1284, 1289, 1303, 1306, 1318, 1328, 1346, 1363, 1370, 1382, 1387, 1395, 1419, 1435, 1460, 1474, 1478, 1484, 1494, 1497, 1498, 1504, 1514, 1515, 1517, 1519, 1620, 1644, 2938, 2948, 3003, 3004, 3007, 3041, 3044, 3051, 3062, 3076, 3082, 3086, 3089, 3094, 3099, 3129, 3151, 3173, 3192, 3206, 3215, 3800
Zero-point energy: 930.3 kJ/mol
Entropy at 298.15 K (vibrations below 60 cm^-1 counted as 60): 620.2 J/(mol K)
Rotational constants (GHz): 0.533, 0.142, 0.120

42
CO[C@H]1C[C@@H](N(C)Cc2ccccc2Cl)C[C@H](CO)S1 C15H22ClNO2S
C -5.124 -1.049 0.129
O -3.767 -0.947 0.516
C -2.982 -0.241 -0.405
C -1.650 0.047 0.277
C -0.517 0.332 -0.717
N 0.636 1.038 -0.151
C 0.370 2.455 0.023
C 1.130 0.442 1.085
C 2.508 0.938 1.432
C 2.687 1.850 2.472
C 3.943 2.342 2.805
C 5.058 1.922 2.090
C 4.911 1.006 1.056
C 3.647 0.523 0.741
Cl 3.521 -0.646 -0.532
C -0.071 -0.956 -1.419
C -1.203 -1.964 -1.590
C -0.904 -2.975 -2.683
O -1.827 -4.044 -2.714
S -2.756 -1.113 -2.003
H -5.641 -1.571 0.927
H -5.223 -1.611 -0.801
H -5.564 -0.056 -0.003
H -3.486 0.691 -0.686
H -1.408 -0.815 0.900
H -1.800 0.894 0.948
H -0.918 1.000 -1.483
H -0.404 2.663 0.779
H 1.282 2.963 0.332
H 0.049 2.880 -0.926
H 1.159 -0.640 0.963
H 0.466 0.658 1.936
H 1.816 2.176 3.026
H 4.050 3.047 3.617
H 6.041 2.296 2.337
H 5.766 0.657 0.495
H 0.727 -1.433 -0.847
H 0.350 -0.696 -2.392
H -1.380 -2.515 -0.665
H -0.856 -2.463 -3.650
H 0.073 -3.420 -2.492
H -2.710 -3.664 -2.729

CO[C@H]1C[C@@H](N(C)Cc2ccccc2Cl)C[C@@H](CO)S1, C15H22ClNO2S

Frequencies (harmonic, cm-1): 20, 25, 39, 70, 74, 89, 91, 114, 123, 148, 159, 180, 204, 213, 231, 259, 266, 292, 306, 316, 339, 357, 392, 403, 415, 433, 450, 457, 487, 501, 529, 557, 603, 646, 668, 697, 710, 747, 766, 852, 873, 880, 890, 902, 963, 973, 985, 999, 1003, 1035, 1059, 1066, 1071, 1074, 1081, 1103, 1112, 1139, 1146, 1148, 1158, 1175, 1179, 1186, 1196, 1206, 1221, 1235, 1236, 1264, 1274, 1288, 1294, 1306, 1314, 1330, 1348, 1359, 1382, 1385, 1391, 1398, 1427, 1435, 1460, 1477, 1479, 1482, 1490, 1495, 1499, 1504, 1513, 1514, 1515, 1519, 1621, 1644, 2947, 2952, 2978, 3004, 3005, 3013, 3016, 3029, 3050, 3075, 3078, 3083, 3087, 3091, 3107, 3139, 3152, 3173, 3191, 3204, 3214, 3801
Zero-point energy: 929.0 kJ/mol
Entropy at 298.15 K (vibrations below 60 cm^-1 counted as 60): 625.4 J/(mol K)
Rotational constants (GHz): 0.517, 0.132, 0.117

42
CO[C@H]1C[C@@H](N(C)Cc2ccccc2Cl)C[C@@H](CO)S1 C15H22ClNO2S
C 1.071 4.250 2.956
O 1.355 2.915 2.576
C 0.335 2.314 1.842
C 0.870 1.031 1.245
C -0.144 0.341 0.336
N 0.496 -0.758 -0.385
C 0.879 -1.892 0.439
C -0.272 -1.193 -1.543
C 0.619 -1.825 -2.577
C 0.610 -3.202 -2.790
C 1.449 -3.801 -3.724
C 2.317 -3.015 -4.471
C 2.341 -1.638 -4.286
C 1.498 -1.060 -3.346
Cl 1.541 0.663 -3.159
C -1.430 -0.044 1.077
C -2.134 1.168 1.667
C -3.462 0.804 2.313
O -4.211 1.935 2.709
S -1.102 1.961 2.935
H 0.250 4.294 3.672
H 0.813 4.852 2.081
H 1.974 4.642 3.412
H -0.022 2.993 1.056
H 1.754 1.271 0.652
H 1.173 0.386 2.070
H -0.419 1.066 -0.438
H 1.476 -2.578 -0.159
H 1.490 -1.563 1.275
H 0.016 -2.450 0.833
H -1.062 -1.911 -1.276
H -0.756 -0.318 -1.977
H -0.068 -3.810 -2.204
H 1.424 -4.872 -3.865
H 2.973 -3.467 -5.200
H 3.002 -1.009 -4.864
H -1.208 -0.752 1.879
H -2.113 -0.535 0.375
H -2.331 1.906 0.883
H -3.282 0.130 3.157
H -4.075 0.276 1.583
H -3.639 2.496 3.240

CO[C@H]1C[C@H](N(CF)C(N)=O)CCO[C@@](Cl)(B(O)O)S1, C9H17BClFN2O5S

Frequencies (harmonic, cm-1): 34, 42, 53, 59, 77, 78, 99, 112, 122, 132, 145, 147, 168, 179, 219, 233, 242, 275, 296, 319, 351, 359, 364, 382, 402, 426, 450, 477, 494, 514, 529, 540, 559, 588, 596, 614, 629, 643, 680, 727, 748, 790, 800, 845, 892, 907, 942, 952, 975, 1005, 1036, 1042, 1054, 1063, 1073, 1116, 1124, 1140, 1146, 1171, 1183, 1213, 1221, 1232, 1260, 1278, 1284, 1316, 1330, 1344, 1355, 1372, 1376, 1395, 1412, 1416, 1431, 1470, 1480, 1483, 1495, 1498, 1503, 1517, 1518, 1531, 1643, 1771, 2991, 3007, 3050, 3064, 3067, 3071, 3090, 3097, 3108, 3118, 3124, 3150, 3161, 3574, 3689, 3843, 3851
Zero-point energy: 763.0 kJ/mol
Entropy at 298.15 K (vibrations below 60 cm^-1 counted as 60): 637.8 J/(mol K)
Rotational constants (GHz): 0.504, 0.179, 0.173

37
CO[C@H]1C[C@H](N(CF)C(N)=O)CCO[C@@](Cl)(B(O)O)S1 C9H17BClFN2O5S
C -1.553 -0.940 2.251
O -0.183 -1.005 1.899
C 0.070 -1.842 0.795
C -0.457 -1.283 -0.539
C -0.293 0.232 -0.739
N -1.527 0.843 -1.260
C -2.066 1.970 -0.612
F -1.568 3.175 -1.143
C -1.954 0.487 -2.529
N -2.898 1.325 -3.086
O -1.555 -0.518 -3.084
C 0.906 0.651 -1.593
C 2.210 0.104 -1.052
O 2.224 0.352 0.362
C 2.575 -0.668 1.211
Cl 4.370 -1.033 1.086
B 2.329 -0.173 2.726
O 2.373 -1.024 3.772
O 2.143 1.146 2.958
S 1.832 -2.292 0.844
H -1.947 -1.938 2.457
H -2.153 -0.479 1.462
H -1.612 -0.335 3.151
H -0.413 -2.815 0.947
H -0.011 -1.845 -1.357
H -1.524 -1.504 -0.577
H -0.163 0.674 0.248
H -1.791 1.958 0.439
H -3.144 2.012 -0.737
H -3.096 1.077 -4.041
H -2.789 2.312 -2.927
H 0.940 1.742 -1.609
H 0.770 0.301 -2.617
H 3.071 0.600 -1.496
H 2.297 -0.967 -1.226
H 2.435 -1.937 3.483
H 2.152 1.636 2.132

CO[C@H]1C[C@@H](N(CF)C(N)=O)CCO[C@@](Cl)(B(O)O)S1, C9H17BClFN2O5S

Frequencies (harmonic, cm-1): 34, 38, 59, 66, 72, 88, 105, 121, 126, 142, 150, 166, 179, 188, 207, 233, 246, 249, 277, 318, 348, 354, 384, 384, 409, 450, 453, 481, 497, 505, 514, 541, 559, 574, 585, 603, 604, 621, 643, 713, 752, 794, 813, 860, 876, 937, 946, 962, 974, 996, 1035, 1045, 1052, 1067, 1082, 1120, 1122, 1135, 1154, 1162, 1185, 1213, 1216, 1239, 1263, 1280, 1304, 1322, 1324, 1329, 1353, 1368, 1377, 1400, 1412, 1418, 1425, 1472, 1476, 1482, 1492, 1494, 1497, 1506, 1515, 1532, 1643, 1774, 2980, 3016, 3044, 3053, 3066, 3085, 3088, 3099, 3105, 3122, 3148, 3163, 3163, 3572, 3687, 3847, 3860
Zero-point energy: 763.1 kJ/mol
Entropy at 298.15 K (vibrations below 60 cm^-1 counted as 60): 634.6 J/(mol K)
Rotational constants (GHz): 0.500, 0.174, 0.160

37
CO[C@H]1C[C@@H](N(CF)C(N)=O)CCO[C@@](Cl)(B(O)O)S1 C9H17BClFN2O5S
C 1.988 -3.344 0.310
O 0.968 -2.472 -0.145
C 1.121 -1.150 0.280
C 0.328 -0.293 -0.702
C 0.133 1.172 -0.276
N 0.588 2.103 -1.321
C 1.501 3.123 -0.997
F 0.851 4.316 -0.626
C -0.089 2.118 -2.531
N 0.187 3.200 -3.342
O -0.830 1.216 -2.865
C -1.303 1.498 0.147
C -1.761 0.815 1.419
O -1.847 -0.606 1.227
C -1.055 -1.416 2.004
Cl -1.552 -1.307 3.769
B -1.288 -2.950 1.564
O -0.632 -3.964 2.174
O -2.200 -3.235 0.613
S 0.705 -0.941 2.056
H 2.058 -3.331 1.399
H 2.951 -3.057 -0.118
H 1.717 -4.341 -0.021
H 2.179 -0.854 0.267
H -0.629 -0.772 -0.883
H 0.870 -0.327 -1.645
H 0.784 1.376 0.576
H 2.105 2.824 -0.146
H 2.122 3.375 -1.851
H 0.294 4.096 -2.896
H -0.408 3.212 -4.153
H -1.979 1.242 -0.670
H -1.377 2.575 0.313
H -2.762 1.152 1.684
H -1.094 1.029 2.252
H -0.043 -3.651 2.863
H -2.599 -2.432 0.270

CO[C@@H]1C[C@H](N)[C@@H](OC)C1, C7H15NO2

Frequencies (harmonic, cm-1): 30, 88, 109, 127, 181, 210, 220, 275, 281, 288, 357, 402, 463, 516, 533, 536, 674, 823, 836, 885, 941, 968, 984, 1014, 1055, 1093, 1130, 1139, 1159, 1172, 1182, 1188, 1189, 1202, 1223, 1250, 1270, 1298, 1315, 1326, 1347, 1357, 1394, 1409, 1436, 1478, 1480, 1485, 1493, 1502, 1503, 1518, 1518, 1660, 2962, 2996, 3001, 3006, 3032, 3044, 3054, 3055, 3061, 3118, 3126, 3139, 3139, 3488, 3576
Zero-point energy: 588.0 kJ/mol
Entropy at 298.15 K (vibrations below 60 cm^-1 counted as 60): 430.9 J/(mol K)
Rotational constants (GHz): 2.040, 0.864, 0.666

25
CO[C@@H]1C[C@H](N)[C@@H](OC)C1 C7H15NO2
C 3.187 0.879 -0.756
O 1.853 1.196 -0.433
C 1.293 0.276 0.490
C 1.027 -1.108 -0.147
C -0.452 -1.396 0.098
N -0.991 -2.382 -0.818
C -1.070 -0.004 0.080
O -2.382 -0.066 0.585
C -3.073 1.156 0.454
C -0.082 0.812 0.906
H 3.816 0.879 0.140
H 3.269 -0.098 -1.239
H 3.542 1.643 -1.442
H 1.965 0.197 1.351
H 1.195 -1.026 -1.223
H 1.669 -1.899 0.231
H -0.589 -1.782 1.113
H -0.907 -2.048 -1.770
H -1.980 -2.504 -0.637
H -1.092 0.366 -0.957
H -2.614 1.945 1.055
H -3.097 1.481 -0.591
H -4.089 0.992 0.801
H -0.269 0.604 1.961
H -0.129 1.887 0.748